## Computed tautomers (gas phase, 298.15 K, ±2 to 4 kJ/mol)

tautomer A: tautomer B; ΔH (A to B) (kJ/mol); ΔG (A to B) (kJ/mol)
O=C(CN=Cc1cnon1)Nc1cnnc(C=COC(F)(F)F)c1: O=C(C=NC=C1C=NON1)Nc1cnnc(C=COC(F)(F)F)c1; 106.9; 106.2
O=C(CN=Cc1cnon1)Nc1cnnc(C=COC(F)(F)F)c1: OC(=CN=Cc1cnon1)Nc1cnnc(C=COC(F)(F)F)c1; 63.5; 64.2
O=C(CN=Cc1cnon1)Nc1cnnc(C=COC(F)(F)F)c1: O=C(C=NC=C1C=NON1)N=c1cn[nH]c(C=COC(F)(F)F)c1; 161.1; 162.3
O=C(CN=Cc1cnon1)Nc1cnnc(C=COC(F)(F)F)c1: OC(CN=Cc1cnon1)=Nc1cnnc(C=COC(F)(F)F)c1; 58.5; 58.2
COc1ccc(C(C)=O)nc1: C=C(O)c1ccc(OC)cn1; 38.1; 41.7
NC(=O)COc1cccc(C(F)(F)F)c1: N=C(O)COc1cccc(C(F)(F)F)c1; 50.4; 50.3
NC(=O)COc1cccc(C(F)(F)F)c1: NC(O)=COc1cccc(C(F)(F)F)c1; 101.4; 100.9